Isomers, computed (isolated molecules, 298.15 K, machine-learned potential, ±0.014 eV):

C10H10O:

| isomer | relative enthalpy (eV) |
| --- | --- |
| OCCC#Cc1ccccc1 | 0.000 |
| OCC#CCc1ccccc1 | 0.282 |
| C=CCCC#Cc1ccco1 | 1.244 |

C11H9N5O5S:

| isomer | relative enthalpy (eV) |
| --- | --- |
| COC(=O)c1cc(C(C)=O)n(/C(=C/c2nnns2)C(=O)O)n1 | 0.059 |
| COC(=O)c1cc(C(C)=O)n(/C(=C\c2nnns2)C(=O)O)n1 | 0.000 |

C11H12N2O2:

| isomer | relative enthalpy (eV) |
| --- | --- |
| CC(=O)C/C=N/C(=O)Cc1ccncc1 | 0.054 |
| CC(=O)C/C=N\C(=O)Cc1ccncc1 | 0.000 |